# Reaction enthalpies from bond strengths (calculated, gas phase, 298.15 K, bond dissociation enthalpies in kJ/mol, ±2 kJ/mol)

C#CC=CCCc1ccccc1 + hydrogen chloride (Cl) -> C#CC=CCl + ethylbenzene (CCc1ccccc1): ΔH 37.6 kJ/mol
  broken: C-C in C#CC=CCCc1ccccc1 436.3, Cl-H in hydrogen chloride (Cl) 431.1
  formed: C-Cl in C#CC=CCl 404.0, C-H in ethylbenzene (CCc1ccccc1) 425.8